Electron affinities of radicals (calculated, gas phase, 298.15 K, machine-learned potential, ±3 kJ/mol)

radical                          anion                             electron affinity (kJ/mol)
[CH2]C(=O)c1cccc(OCCc2ccccc2)c1  [CH2-]C(=O)c1cccc(OCCc2ccccc2)c1  203.8